Computed bond lengths and angles (gas phase, atoms numbered as in the SMILES, hydrogens last)

CC(=O)OCNS(=O)(=O)CC1CC1

bond: length (Å)
C1-C2: 1.496
C2=O3: 1.207
C2-O4: 1.346
O4-C5: 1.436
C5-N6: 1.429
N6-S7: 1.640
S7=O8: 1.429
S7=O9: 1.428
S7-C10: 1.775
C10-C11: 1.500
C11-C12: 1.504
C12-C13: 1.502
C13-C11: 1.503

angle: value (degrees)
C1-C2-O3: 125.7
C1-C2-O4: 111.5
O3-C2-O4: 122.9
C2-O4-C5: 114.2
O4-C5-N6: 113.7
C5-N6-S7: 121.1
N6-S7-O8: 108.0
N6-S7-O9: 106.9
N6-S7-C10: 103.8
O8-S7-O9: 121.9
O8-S7-C10: 107.4
O9-S7-C10: 107.4
S7-C10-C11: 113.0
C10-C11-C12: 119.6

C[C@H]1CC[C@](CCO)(CCCc2ccccc2)N1

bond: length (Å)
C1-C2: 1.514
C2-C3: 1.521
C3-C4: 1.524
C4-C5: 1.541
C5-C6: 1.540
C6-C7: 1.522
C7-O8: 1.415
C5-C9: 1.532
C9-C10: 1.524
C10-C11: 1.533
C11-C12: 1.505
C12:C13: 1.396
C13:C14: 1.390
C14:C15: 1.392
C15:C16: 1.390
C16:C17: 1.392
C5-N18: 1.494
N18-C2: 1.473
C17:C12: 1.394

angle: value (degrees)
C1-C2-C3: 114.9
C1-C2-N18: 111.5
C3-C2-N18: 102.1
C2-C3-C4: 102.1
C3-C4-C5: 103.6
C4-C5-C6: 109.0
C4-C5-C9: 113.0
C4-C5-N18: 104.0
C6-C5-C9: 109.2
C6-C5-N18: 109.5
C9-C5-N18: 111.9
C5-C6-C7: 115.3
C6-C7-O8: 112.0
C5-C9-C10: 116.5

CSc1cc(CCc2nnco2)cc2nn[nH]c12

bond: length (Å)
C1-S2: 1.797
S2-C3: 1.751
C3:C4: 1.382
C4:C5: 1.420
C5-C6: 1.508
C6-C7: 1.533
C7-C8: 1.486
C8:N9: 1.289
N9:N10: 1.404
N10:C11: 1.284
C11:O12: 1.352
C5:C13: 1.380
C13:C14: 1.402
C14:N15: 1.377
N15:N16: 1.291
N16:N17: 1.353
N17:C18: 1.357
C18:C3: 1.405
O12:C8: 1.359
C18:C14: 1.393

angle: value (degrees)
C1-S2-C3: 101.9
S2-C3-C4: 126.0
S2-C3-C18: 118.5
C4-C3-C18: 115.5
C3-C4-C5: 122.7
C4-C5-C6: 118.8
C4-C5-C13: 120.8
C6-C5-C13: 120.3
C5-C6-C7: 112.5
C6-C7-C8: 112.7
C7-C8-N9: 129.0
C7-C8-O12: 118.6
N9-C8-O12: 112.5
C8-N9-N10: 106.4

C#C/C=C\c1cccc(C#N)c1

bond: length (Å)
C1#C2: 1.209
C2-C3: 1.421
C3=C4: 1.347
C4-C5: 1.463
C5:C6: 1.401
C6:C7: 1.388
C7:C8: 1.387
C8:C9: 1.396
C9-C10: 1.436
C10#N11: 1.158
C9:C12: 1.393
C12:C5: 1.398

angle: value (degrees)
C1-C2-C3: 176.4
C2-C3-C4: 127.6
C3-C4-C5: 130.1
C4-C5-C6: 117.6
C4-C5-C12: 124.1
C6-C5-C12: 118.3
C5-C6-C7: 121.5
C6-C7-C8: 120.1
C7-C8-C9: 119.0
C8-C9-C10: 119.6
C8-C9-C12: 121.2
C10-C9-C12: 119.3
C9-C10-N11: 179.7
C9-C12-C5: 120.0

NC(=O)[C@]1(F)C[C@H]1Cc1oc(F)c2c1CCC2

bond: length (Å)
N1-C2: 1.351
C2=O3: 1.217
C2-C4: 1.493
C4-F5: 1.375
C4-C6: 1.495
C6-C7: 1.505
C7-C8: 1.504
C8-C9: 1.486
C9:O10: 1.387
O10:C11: 1.348
C11-F12: 1.316
C11:C13: 1.342
C13:C14: 1.437
C14-C15: 1.501
C15-C16: 1.548
C16-C17: 1.549
C7-C4: 1.498
C14:C9: 1.352
C17-C13: 1.496

angle: value (degrees)
N1-C2-O3: 124.3
N1-C2-C4: 115.0
O3-C2-C4: 120.7
C2-C4-F5: 113.7
C2-C4-C6: 119.3
C2-C4-C7: 119.3
F5-C4-C6: 116.8
F5-C4-C7: 117.4
C6-C4-C7: 60.4
C4-C6-C7: 59.9
C6-C7-C8: 119.8
C6-C7-C4: 59.7
C8-C7-C4: 119.0
C7-C8-C9: 111.2